Geometry, computed (isolated molecules, Å, at the energy minimum):

C[C@H]1CC[C@H](N[C@]2(CO)NC[C@H]3NCC[C@H]3[C@H]2CN)[C@@H]1O, C15H30N4O2:

51
C15H30N4O2
C 2.1199 -2.2646 2.8048
O -0.3949 1.6598 2.2406
C 1.9621 -3.2604 1.6539
H -2.2429 2.7370 -0.4567
N 0.6852 -0.1255 0.1576
N -0.5404 -0.2258 -4.0833
H 1.1776 0.8080 2.6501
H 2.6337 -3.6460 4.3903
C 1.7456 -2.3545 0.4495
H 1.0782 -3.8857 1.8165
H 0.9142 -3.2679 4.2891
C -1.0750 -0.9697 -1.8157
H 3.1230 -1.8345 2.7401
H -2.1971 1.3922 1.2579
H -1.5575 1.2152 -5.2413
H -2.0089 -0.9195 -0.0019
C -0.4186 1.4099 -2.3616
C -1.7541 1.6443 -3.0912
C -0.1736 -0.0706 -2.6727
H -0.5117 -1.8664 -1.5416
C -1.2048 3.0319 -0.6076
H -1.8848 2.6774 -3.4089
H -1.4097 4.5241 0.7915
H 0.2364 0.0923 -4.6474
H 0.8666 -0.3488 -2.5275
H 2.6759 -1.8418 0.1926
H -2.6069 0.1029 -4.3818
H -0.2448 -1.7950 0.9712
C -0.6092 0.5630 0.0371
H 2.8209 -3.9239 1.5583
H 0.3508 1.9773 -2.8952
H -1.9260 -1.2875 -2.4186
H -0.4253 2.5631 1.8613
N -0.7566 3.7810 0.5793
C 0.7439 -1.3250 0.9753
C -0.3365 1.8005 -0.8671
C -1.2344 0.8953 1.4004
C 1.9173 -2.8486 4.1905
C -1.6876 0.6824 -4.3008
H 2.0412 -2.0828 4.9558
H 0.1292 4.2286 0.3767
C 1.1666 -1.1097 2.4693
H 1.3840 0.5223 0.5033
H -1.1802 3.6627 -1.4992
H 1.3868 -2.8660 -0.4433
H -2.5848 1.3786 -2.4399
N -1.5952 -0.2574 -0.6453
H -1.4310 -0.0462 1.9173
O 1.8521 0.1104 2.6722
H 0.6977 2.1034 -0.6716
H 0.2836 -1.1401 3.1175

Rotational constants (GHz): 0.519, 0.211, 0.164

C[C@H]1CC[C@H](N[C@@]2(CO)NC[C@H]3NCC[C@@H]3[C@H]2CN)[C@@H]1O, C15H30N4O2:

51
C15H30N4O2
H 4.6472 -1.6994 -0.1152
H -2.2075 1.8843 0.4937
C 1.4962 -2.1224 -0.1926
O -2.7747 0.0328 -1.6323
O -2.1578 -1.5813 2.3468
H 0.3470 1.1171 2.6642
H -1.9536 0.4740 2.2288
H -0.7053 3.6862 -2.8330
H -0.0153 3.3376 -0.1022
C -1.9713 -0.4075 1.5817
H 1.9454 -0.0880 0.2132
H 3.6892 -0.6465 1.8011
C -0.4133 2.8321 -2.2209
N -0.8697 -1.4745 -0.2827
H -2.1231 -0.6150 -1.2907
H 2.9302 -1.6251 -1.5181
H 0.6674 2.7320 -2.3083
H -0.4302 0.7158 -2.6576
C 0.3196 -1.7960 -1.0812
H -2.2781 0.7258 -4.3173
H 1.2499 -3.0217 0.3894
H -2.9973 2.0176 -1.7554
H 0.4236 -1.1573 4.4660
C 0.5313 -0.8131 1.6757
H -0.1907 0.3171 4.7277
H -1.6285 -1.4373 3.1449
C 1.7594 -0.9946 0.7994
H 0.0706 -2.6236 -1.7442
H -0.9638 1.7859 -4.8412
C -0.6745 -0.4477 0.7595
C -1.7322 1.6388 -4.0816
N -0.0807 -0.3994 4.0223
H 0.2983 -1.8035 2.0824
H 0.5585 -0.9271 -1.6975
C -0.8443 3.0460 -0.7493
C -1.4789 1.7271 -0.3070
N -0.3909 0.8188 0.0854
H 2.8751 -2.1437 2.2502
H -1.5921 3.8361 -0.6828
H 4.0827 -3.2111 0.5774
C 3.7656 -2.2219 0.2508
H -1.2259 -2.3101 0.1708
H -2.4299 2.4766 -4.1441
C 3.0741 -1.4605 1.4210
C -2.1803 1.3016 -1.6057
H 1.7681 0.1990 3.1279
C 0.7057 0.1103 2.8847
N 2.7771 -2.3668 -0.8438
H 0.2754 1.3483 0.6283
H -2.8177 -0.3187 0.9033
C -1.1300 1.5528 -2.6919

Rotational constants (GHz): 0.415, 0.239, 0.197

CC(C)c1cccc(S(=O)(=O)NCBr)c1, C10H14BrNO2S:

29
C10H14BrNO2S
O 1.3419 -2.8235 -2.5497
H -1.2732 1.5769 3.0901
H -0.9283 -2.6039 -3.4089
H -2.4980 -0.7149 -3.6046
H 1.2893 1.4237 3.4596
H 0.6914 0.9113 -0.9636
H 2.3770 1.7872 2.1197
C -1.0674 2.1944 2.2151
Br -1.0257 -0.3937 -5.5659
C 0.2778 -2.2703 0.1532
H -1.8874 2.0625 1.5104
C -1.4233 -0.5908 -3.6477
O 1.3492 -0.3590 -2.9877
H 0.4353 2.4597 0.7191
C 0.4911 -1.2052 -0.7133
C 1.4179 2.0400 2.5689
H -1.1163 0.3410 -3.1891
C 0.2596 0.3897 1.0817
C 0.0370 -0.6811 1.9501
S 0.7611 -1.5279 -2.4223
N -0.7666 -1.6839 -3.0270
H 1.4486 3.0824 2.8850
H -0.1150 -2.8068 2.1893
H -0.1397 -0.4891 3.0003
C 0.2710 1.8142 1.5851
C 0.0488 -1.9949 1.4953
H -1.0541 3.2350 2.5377
H 0.3078 -3.2843 -0.2174
C 0.4902 0.1114 -0.2637

Rotational constants (GHz): 0.762, 0.185, 0.164

COC(=O)c1csc(OC)n1, C6H7NO3S:

18
C6H7NO3S
S -3.0367 0.4511 0.0472
C -1.5511 1.3389 0.2136
C 2.5324 -2.1865 -0.3568
C -0.3668 3.3023 0.5617
H 2.4627 -2.6576 -1.3337
H -2.5449 -1.9371 -0.3461
C -2.1034 -0.9701 -0.1814
H 2.4535 -2.9500 0.4126
C -0.7784 -0.6698 -0.1189
H 3.4609 -1.6366 -0.2598
O -1.6349 2.6461 0.4380
C 0.2615 -1.7086 -0.2856
N -0.4608 0.6553 0.1077
H -0.6011 4.3453 0.7387
O 1.4968 -1.2115 -0.1988
H 0.2079 3.1815 -0.3530
O 0.0101 -2.8739 -0.4790
H 0.1922 2.8812 1.3936

Rotational constants (GHz): 1.714, 0.619, 0.457

CC(=O)[C@H]1CC[C@@H](C#C[C@H]2CCS[C@H](C#N)O2)C1, C14H17NO2S:

35
C14H17NO2S
H -1.3950 -0.2938 -2.5052
N -1.3671 -4.2353 4.2142
O 0.3012 3.5160 -2.8004
C 0.4235 -0.8769 -0.2610
C -0.5775 0.3507 -2.1897
C -1.5296 -3.0961 4.0947
S -0.7868 -0.7595 5.2316
H 2.0468 1.9806 -3.4586
H -2.7260 -1.3737 4.0342
H 0.7762 -1.3271 -2.2682
H -2.5381 2.1672 -3.0128
C -0.4458 2.6411 -3.1793
H 2.0517 -1.1144 2.8588
C 0.0106 1.2039 -3.3514
H 0.1863 -2.6485 2.3947
H 1.5620 -0.6666 5.2842
C 0.8657 -1.2119 4.6509
C 0.0512 -1.5657 2.2849
H -0.9548 0.9956 -1.3937
H -2.1690 3.9087 -3.1463
O -1.3089 -1.2463 2.6246
H -2.0521 2.8387 -4.5599
C 0.2335 -1.1986 0.8863
C 1.5368 1.0410 -3.2619
C -1.8974 2.9132 -3.4824
C -1.6774 -1.6367 3.9169
C 0.6186 -0.4461 -1.6400
H 0.9238 0.2334 3.0507
H 2.7595 0.0314 -1.7348
H -0.3755 0.8458 -4.3073
H 1.8695 0.3054 -3.9950
C 1.0476 -0.8407 3.1867
C 1.7922 0.5159 -1.8526
H 1.7228 1.3287 -1.1277
H 1.0216 -2.2796 4.8149

Rotational constants (GHz): 0.827, 0.131, 0.129